Relaxed molecules: calculated positions (nm); atoms in no particular order

atom x y z
C1 0.0254 0.0272 -0.0397
C2 -0.1167 -0.0038 -0.0684
H3 0.0931 -0.1570 -0.1113
C4 0.3282 -0.1301 0.0592
C5 0.0558 0.1626 0.0163
C6 -0.2056 0.0983 -0.1032
C7 -0.1663 -0.1345 -0.0617
H8 0.3203 -0.0633 -0.1417
H9 -0.4063 0.1506 -0.1610
H10 0.2000 0.2567 0.1573
C11 0.1293 0.1757 0.1470
C12 -0.3841 -0.0597 -0.1273
C13 -0.0167 0.2094 0.1394
H14 0.1570 0.0840 0.1969
C15 -0.2989 -0.1631 -0.0910
C16 -0.3385 0.0712 -0.1334
H17 -0.0456 0.3133 0.1451
H18 0.4366 -0.1311 0.0639
H19 -0.3365 -0.2640 -0.0848
H20 -0.1706 0.2004 -0.1071
C21 0.2590 -0.2032 0.1463
H22 0.3091 -0.2632 0.2208
H23 0.0772 0.2393 -0.0573
H24 -0.1009 -0.2150 -0.0309
H25 0.1508 -0.2046 0.1453
C26 0.2687 -0.0421 -0.0476
H27 0.2906 0.0621 -0.0239
Cl28 -0.5500 -0.0942 -0.1630
C29 0.1219 -0.0618 -0.0680
H30 -0.0864 0.1402 0.1843

Bonds of each atom but hydrogen, with their lengths:
C1: C2 0.1482, C5 0.1496, C29 0.1343
C2: C1 0.1482, C6 0.1398, C7 0.1400
C4: H18 0.1085, C21 0.1331, C26 0.1506
C5: C1 0.1496, C11 0.1505, C13 0.1503, H23 0.1084
C6: C2 0.1398, C16 0.1390, H20 0.1080
C7: C2 0.1400, C15 0.1388, H24 0.1082
C11: C5 0.1505, H10 0.1080, C13 0.1500, H14 0.1080
C12: C15 0.1388, C16 0.1387, Cl28 0.1732
C13: C5 0.1503, C11 0.1500, H17 0.1080, H30 0.1080
C15: C7 0.1388, C12 0.1388, H19 0.1079
C16: C6 0.1390, H9 0.1080, C12 0.1387
C21: C4 0.1331, H22 0.1080, H25 0.1082
C26: C4 0.1506, H8 0.1094, H27 0.1091, C29 0.1495
Cl28: C12 0.1732
C29: C1 0.1343, H3 0.1085, C26 0.1495

Double bonds: C1=C29, C4=C21
Aromatic bonds: C2:C6, C2:C7, C6:C16, C7:C15, C12:C15, C12:C16

SMILES: C=CC/C=C(/c1ccc(Cl)cc1)C1CC1

Atoms in the order of the SMILES: C21, C4, C26, C29, C1, C2, C7, C15, C12, Cl28, C16, C6, C5, C13, C11

---

atom x y z
H1 0.0126 0.1190 -0.1439
H2 -0.0406 -0.0880 0.3024
B3 0.0390 -0.1570 -0.1584
O4 -0.0573 0.3611 0.1492
H5 0.0036 -0.2300 0.1051
N6 -0.0335 0.2951 0.0491
O7 0.0515 -0.0954 -0.2794
C8 -0.0234 0.1493 0.0644
H9 0.0685 -0.1529 -0.3540
C10 -0.0390 0.0947 0.1910
H11 -0.0583 0.1595 0.2750
O12 -0.0178 0.3416 -0.0628
C13 -0.0290 -0.0431 0.2049
C14 0.0113 -0.0670 -0.0337
O15 0.0488 -0.2916 -0.1381
C16 -0.0041 -0.1228 0.0936
H17 0.0661 -0.3440 -0.2164
C18 0.0013 0.0717 -0.0476

Bonds of each atom but hydrogen, with their lengths:
B3: O7 0.1364, C14 0.1563, O15 0.1365
O4: N6 0.1222
N6: O4 0.1222, C8 0.1469, O12 0.1222
O7: B3 0.1364, H9 0.0957
C8: N6 0.1469, C10 0.1388, C18 0.1385
C10: C8 0.1388, H11 0.1078, C13 0.1389
O12: N6 0.1222
C13: H2 0.1080, C10 0.1389, C16 0.1391
C14: B3 0.1563, C16 0.1398, C18 0.1398
O15: B3 0.1365, H17 0.0958
C16: H5 0.1081, C13 0.1391, C14 0.1398
C18: H1 0.1079, C8 0.1385, C14 0.1398

Double bond: N6=O12
Aromatic bonds: C8:C10, C8:C18, C10:C13, C13:C16, C14:C16, C14:C18

SMILES: O=[N+]([O-])c1cccc(B(O)O)c1

Atoms in the order of the SMILES: O12, N6, O4, C8, C10, C13, C16, C14, B3, O15, O7, C18

---

atom x y z
O1 0.0576 -0.1163 -0.0369
H2 0.2837 0.0007 -0.2390
C3 0.1082 0.2307 -0.1004
H4 -0.1923 0.1644 0.0376
H5 -0.2796 0.1274 0.1878
H6 -0.0897 -0.2827 0.1914
O7 0.2650 -0.1976 -0.0831
C8 -0.0635 -0.2041 0.1220
C9 0.1405 0.1241 -0.1460
C10 -0.1549 -0.0860 0.1074
N11 0.0414 -0.2244 0.0528
C12 -0.1815 0.1420 0.1434
H13 -0.1272 0.2208 0.1942
H14 0.1163 -0.0317 -0.2841
O15 -0.1016 0.0238 0.1598
O16 -0.2632 -0.0937 0.0560
C17 0.1819 -0.0045 -0.2013
C18 0.1781 -0.1182 -0.1010
H19 0.0807 0.3252 -0.0605

Bonds of each atom but hydrogen, with their lengths:
O1: N11 0.1414, C18 0.1365
C3: C9 0.1204, H19 0.1062
O7: C18 0.1191
C8: H6 0.1081, C10 0.1500, N11 0.1273
C9: C3 0.1204, C17 0.1460
C10: C8 0.1500, O15 0.1328, O16 0.1201
N11: O1 0.1414, C8 0.1273
C12: H4 0.1087, H5 0.1087, H13 0.1083, O15 0.1436
O15: C10 0.1328, C12 0.1436
O16: C10 0.1201
C17: H2 0.1087, C9 0.1460, H14 0.1091, C18 0.1517
C18: O1 0.1365, O7 0.1191, C17 0.1517

Double bonds: O7=C18, C8=N11, C10=O16
Triple bond: C3#C9

SMILES: C#CCC(=O)O/N=C\C(=O)OC

Atoms in the order of the SMILES: C3, C9, C17, C18, O7, O1, N11, C8, C10, O16, O15, C12

---

atom x y z
H1 -0.0355 -0.3214 0.2301
C2 0.0846 0.0183 -0.0629
C3 -0.1420 0.3171 -0.1169
C4 0.0971 -0.0987 0.0027
H5 0.0518 0.2525 -0.1944
H6 0.0579 -0.3628 0.0842
H7 -0.2214 0.2865 -0.0466
H8 0.1358 -0.2742 0.2143
O9 -0.1078 -0.1059 0.1239
H10 0.1656 0.0472 -0.1290
O11 -0.1509 0.4201 -0.1802
C12 -0.0008 -0.1575 0.0979
C13 0.0413 -0.2875 0.1613
C14 -0.0261 0.1113 -0.0548
H15 0.1870 -0.1568 -0.0138
C16 -0.0284 0.2249 -0.1270
H17 -0.1082 0.0869 0.0112

Bonds of each atom but hydrogen, with their lengths:
C2: C4 0.1347, H10 0.1085, C14 0.1448
C3: H7 0.1104, O11 0.1212, C16 0.1467
C4: C2 0.1347, C12 0.1487, H15 0.1083
O9: C12 0.1216
O11: C3 0.1212
C12: C4 0.1487, O9 0.1216, C13 0.1506
C13: H1 0.1085, H6 0.1090, H8 0.1092, C12 0.1506
C14: C2 0.1448, C16 0.1346, H17 0.1081
C16: C3 0.1467, H5 0.1083, C14 0.1346

Double bonds: C2=C4, C3=O11, O9=C12, C14=C16

SMILES: CC(=O)/C=C\C=C\C=O

Atoms in the order of the SMILES: C13, C12, O9, C4, C2, C14, C16, C3, O11

---

atom x y z
C1 -0.1345 -0.0758 0.0118
O2 -0.0734 0.2075 0.1111
S3 0.0254 0.1055 0.1280
F4 0.0385 -0.1356 -0.2678
C5 -0.0069 0.0169 0.2766
C6 0.0101 0.0589 -0.1367
H7 0.0156 0.0870 0.3566
F8 -0.0144 0.0511 -0.3684
H9 0.1911 -0.0809 0.0127
H10 -0.1117 -0.0115 0.2789
C11 0.0001 -0.0193 -0.0045
N12 0.0988 -0.1224 0.0198
O13 0.1649 0.1374 0.1212
C14 -0.0353 -0.0213 -0.2561
H15 -0.1402 -0.0503 -0.2527
H16 -0.0517 0.1485 -0.1312
H17 0.1139 0.0888 -0.1515
N18 -0.2407 -0.1201 0.0220
H19 0.0914 -0.1949 -0.0504
H20 0.0586 -0.0694 0.2805

Bonds of each atom but hydrogen, with their lengths:
C1: C11 0.1469, N18 0.1155
O2: S3 0.1430
S3: O2 0.1430, C5 0.1760, C11 0.1838, O13 0.1433
F4: C14 0.1366
C5: S3 0.1760, H7 0.1087, H10 0.1086, H20 0.1084
C6: C11 0.1539, C14 0.1508, H16 0.1090, H17 0.1090
F8: C14 0.1352
C11: C1 0.1469, S3 0.1838, C6 0.1539, N12 0.1448
N12: H9 0.1014, C11 0.1448, H19 0.1012
O13: S3 0.1433
C14: F4 0.1366, C6 0.1508, F8 0.1352, H15 0.1089
N18: C1 0.1155

Double bonds: O2=S3, S3=O13
Triple bond: C1#N18

SMILES: CS(=O)(=O)[C@@](N)(C#N)CC(F)F

Atoms in the order of the SMILES: C5, S3, O2, O13, C11, N12, C1, N18, C6, C14, F4, F8

---

atom x y z
H1 0.1043 -0.0244 0.2833
C2 0.0107 0.1579 0.3497
H3 -0.0642 -0.3875 -0.1456
H4 0.2509 -0.1221 -0.3031
C5 -0.0802 -0.3064 -0.0749
C6 -0.1229 0.1524 0.1054
C7 0.0344 0.0547 0.2606
H8 0.2756 0.0928 -0.2086
H9 0.1525 0.0629 -0.0867
H10 -0.2160 0.3336 0.1706
C11 0.1752 0.0529 -0.1926
H12 -0.1823 -0.0722 -0.0416
H13 -0.0985 0.3395 0.3882
C14 -0.0801 0.2591 0.3184
H15 -0.0584 0.0233 -0.1282
H16 -0.0273 -0.3292 0.0179
H17 -0.1868 -0.2997 -0.0537
C18 0.0819 -0.1858 -0.2069
C19 -0.1459 0.2555 0.1965
C20 -0.0761 -0.0642 -0.0658
N21 -0.0358 -0.1813 -0.1343
C22 0.1719 -0.0901 -0.2366
H23 0.0631 0.1596 0.4443
H24 -0.1746 0.1529 0.0106
H25 0.0993 -0.2842 -0.2487
O26 -0.0025 -0.0536 0.0571
O27 0.0796 0.1364 -0.2601
H28 0.0851 0.1157 -0.3536
C29 -0.0327 0.0516 0.1381

Bonds of each atom but hydrogen, with their lengths:
C2: C7 0.1384, C14 0.1395, H23 0.1082
C5: H3 0.1088, H16 0.1092, H17 0.1089, N21 0.1454
C6: C19 0.1395, H24 0.1080, C29 0.1392
C7: H1 0.1080, C2 0.1384, C29 0.1397
C11: H8 0.1092, H9 0.1088, C22 0.1497, O27 0.1438
C14: C2 0.1395, H13 0.1080, C19 0.1386
C18: N21 0.1384, C22 0.1347, H25 0.1083
C19: C6 0.1395, H10 0.1081, C14 0.1386
C20: H12 0.1092, H15 0.1089, N21 0.1415, O26 0.1436
N21: C5 0.1454, C18 0.1384, C20 0.1415
C22: H4 0.1081, C11 0.1497, C18 0.1347
O26: C20 0.1436, C29 0.1362
O27: C11 0.1438, H28 0.0959
C29: C6 0.1392, C7 0.1397, O26 0.1362

Double bond: C18=C22
Aromatic bonds: C2:C7, C2:C14, C6:C19, C6:C29, C7:C29, C14:C19

SMILES: CN(/C=C\CO)COc1ccccc1

Atoms in the order of the SMILES: C5, N21, C18, C22, C11, O27, C20, O26, C29, C6, C19, C14, C2, C7

---

atom x y z
C1 0.1358 0.2499 0.3131
F2 0.3429 0.1981 0.4099
H3 -0.3359 -0.1451 -0.2867
C4 -0.0443 0.0987 0.0195
C5 0.2510 0.1729 0.3158
C6 -0.2608 -0.2168 -0.2549
C7 0.0413 0.2235 0.2154
Cl8 -0.2701 -0.3564 -0.3661
C9 -0.1177 -0.0366 -0.1700
C10 0.0611 0.1207 0.1227
H11 -0.1853 0.0446 -0.1945
H12 -0.1011 -0.1242 -0.3620
O13 -0.1337 0.1802 0.0045
H14 -0.0344 -0.3281 -0.2709
O15 -0.0241 -0.2493 -0.2167
H16 0.1967 -0.0338 0.0571
C17 -0.1211 -0.1565 -0.2590
H18 -0.0494 0.2816 0.2090
C19 0.2745 0.0712 0.2253
C20 0.1782 0.0451 0.1286
C21 -0.0384 -0.0245 -0.0636
H22 0.1221 0.3283 0.3861
H23 0.0297 -0.1043 -0.0382
H24 -0.2831 -0.2535 -0.1552
H25 0.3662 0.0143 0.2310

Bonds of each atom but hydrogen, with their lengths:
C1: C5 0.1386, C7 0.1385, H22 0.1080
F2: C5 0.1339
C4: C10 0.1491, O13 0.1219, C21 0.1487
C5: C1 0.1386, F2 0.1339, C19 0.1381
C6: H3 0.1086, Cl8 0.1787, C17 0.1522, H24 0.1086
C7: C1 0.1385, C10 0.1398, H18 0.1079
Cl8: C6 0.1787
C9: H11 0.1085, C17 0.1494, C21 0.1333
C10: C4 0.1491, C7 0.1398, C20 0.1395
O13: C4 0.1219
O15: H14 0.0962, C17 0.1407
C17: C6 0.1522, C9 0.1494, H12 0.1098, O15 0.1407
C19: C5 0.1381, C20 0.1389, H25 0.1081
C20: C10 0.1395, H16 0.1081, C19 0.1389
C21: C4 0.1487, C9 0.1333, H23 0.1079

Double bonds: C4=O13, C9=C21
Aromatic bonds: C1:C5, C1:C7, C5:C19, C7:C10, C10:C20, C19:C20

SMILES: O=C(/C=C/[C@@H](O)CCl)c1ccc(F)cc1

Atoms in the order of the SMILES: O13, C4, C21, C9, C17, O15, C6, Cl8, C10, C7, C1, C5, F2, C19, C20

---

atom x y z
C1 -0.1487 0.2234 0.0546
C2 -0.0079 -0.2677 -0.1741
C3 -0.1009 -0.1204 -0.0078
H4 0.1852 0.0069 -0.1347
C5 0.1558 0.2314 0.0242
H6 0.1478 0.2599 -0.0807
H7 -0.1233 -0.4638 -0.2241
H8 -0.1502 0.3125 0.1175
Si9 0.0102 0.1280 0.0784
C10 0.0973 -0.1781 -0.1925
H11 0.1610 0.3231 0.0832
C12 0.1023 -0.0607 -0.1182
H13 -0.2357 0.1629 0.0806
H14 0.1748 -0.2001 -0.2647
H15 0.1221 0.0295 0.2764
H16 -0.1600 0.2550 -0.0492
H17 -0.1896 -0.3068 -0.0658
H18 -0.1797 -0.1003 0.0638
C19 0.0282 0.0820 0.2586
H20 0.0263 0.1707 0.3221
C21 -0.1075 -0.2381 -0.0811
C22 0.0038 -0.0287 -0.0241
H23 -0.0530 0.0164 0.2905
H24 0.2499 0.1780 0.0377
S25 -0.0080 -0.4151 -0.2706

Bonds of each atom but hydrogen, with their lengths:
C1: H8 0.1091, Si9 0.1869, H13 0.1091, H16 0.1091
C2: C10 0.1394, C21 0.1394, S25 0.1762
C3: H18 0.1084, C21 0.1388, C22 0.1401
C5: H6 0.1090, Si9 0.1866, H11 0.1092, H24 0.1090
Si9: C1 0.1869, C5 0.1866, C19 0.1868, C22 0.1874
C10: C2 0.1394, C12 0.1390, H14 0.1082
C12: H4 0.1082, C10 0.1390, C22 0.1399
C19: Si9 0.1868, H15 0.1090, H20 0.1091, H23 0.1092
C21: C2 0.1394, C3 0.1388, H17 0.1081
C22: C3 0.1401, Si9 0.1874, C12 0.1399
S25: C2 0.1762, H7 0.1335

Aromatic bonds: C2:C10, C2:C21, C3:C21, C3:C22, C10:C12, C12:C22

SMILES: C[Si](C)(C)c1ccc(S)cc1

Atoms in the order of the SMILES: C5, Si9, C19, C1, C22, C3, C21, C2, S25, C10, C12